**Conformers (computed, isolated molecules, atoms numbered as in the SMILES, hydrogens last, ±0.004 eV)**

C[Si](C)(C)[C@@H](O)[C@H](O)CN:

| conformer | shape | relative energy (eV) |
| --- | --- | --- |
| 1 | C1-Si2-C5-O6 -53°; Si2-C5-O6-H21 -179°; Si2-C5-C7-O8 -71°; C5-C7-O8-H23 -26°; C5-C7-C9-N10 60°; hydrogen bond O6-H···N10 1.99 Å; hydrogen bond O8-H···O6 2.14 Å | 0.000 |
| 2 | C1-Si2-C5-O6 39°; Si2-C5-O6-H21 168°; Si2-C5-C7-O8 -174°; C5-C7-O8-H23 -84°; C5-C7-C9-N10 64°; hydrogen bond O6-H···O8 2.17 Å; hydrogen bond O8-H···N10 2.25 Å | 0.067 |
| 3 | C1-Si2-C5-O6 159°; Si2-C5-O6-H21 171°; Si2-C5-C7-O8 -174°; C5-C7-O8-H23 -160°; C5-C7-C9-N10 170°; hydrogen bond O6-H···O8 2.17 Å; hydrogen bond O8-H···N10 2.12 Å | 0.072 |
| 4 | C1-Si2-C5-O6 43°; Si2-C5-O6-H21 57°; Si2-C5-C7-O8 -180°; C5-C7-O8-H23 37°; C5-C7-C9-N10 54°; hydrogen bond O8-H···O6 2.16 Å | 0.176 |

C[Si](C)(C)[C@@H](O)[C@H](O)Cc1ccc(Cl)cc1:

| conformer | shape | relative energy (eV) |
| --- | --- | --- |
| 1 | C1-Si2-C5-O6 -82°; Si2-C5-O6-H27 170°; Si2-C5-C7-O8 -175°; C5-C7-O8-H29 172°; C5-C7-C9-C10 176°; hydrogen bond O6-H···O8 2.16 Å | 0.000 |
| 2 | C1-Si2-C5-O6 -54°; Si2-C5-O6-H27 -162°; Si2-C5-C7-O8 -75°; C5-C7-O8-H29 -30°; C5-C7-C9-C10 56°; hydrogen bond O8-H···O6 2.09 Å | 0.003 |
| 3 | C1-Si2-C5-O6 -174°; Si2-C5-O6-H27 -44°; Si2-C5-C7-O8 -58°; C5-C7-O8-H29 -52°; C5-C7-C9-C10 -63° | 0.034 |

C[Si](C)(C)[C@@H](O)[C@@H](O)Cc1ccc(N)cc1:

| conformer | shape | relative energy (eV) |
| --- | --- | --- |
| 1 | C1-Si2-C5-O6 -45°; Si2-C5-O6-H27 71°; Si2-C5-C7-O8 -48°; C5-C7-O8-H29 -177°; C5-C7-C9-C10 -179° | 0.000 |
| 2 | C1-Si2-C5-O6 67°; Si2-C5-O6-H27 77°; Si2-C5-C7-O8 -52°; C5-C7-O8-H29 -175°; C5-C7-C9-C10 179° | 0.004 |
| 3 | C1-Si2-C5-O6 -70°; Si2-C5-O6-H27 52°; Si2-C5-C7-O8 56°; C5-C7-O8-H29 75°; C5-C7-C9-C10 -64° | 0.042 |
| 4 | C1-Si2-C5-O6 162°; Si2-C5-O6-H27 49°; Si2-C5-C7-O8 49°; C5-C7-O8-H29 172°; C5-C7-C9-C10 180° | 0.046 |
| 5 | C1-Si2-C5-O6 172°; Si2-C5-O6-H27 -54°; Si2-C5-C7-O8 -54°; C5-C7-O8-H29 -51°; C5-C7-C9-C10 62° | 0.071 |